Bond dissociation enthalpies, computed (isolated molecules, 298.15 K, some bonds left out, ±2 kJ/mol)

COC(=O)CNS(C)(=O)=O:

bond: radicals formed, bond dissociation enthalpy (kJ/mol)
- C-O: C[O] + CS(=O)(=O)NC[C]=O, 424.6
- C-C: CO[C]=O + [CH2]NS(C)(=O)=O, 370.5
- C-N: [CH2]C(=O)OC + CS([NH])(=O)=O, 351.2
- N-S: COC(=O)C[NH] + C[S](=O)=O, 312.4
- C-S: COC(=O)CN[S](=O)=O + [CH3], 312.6
- C-H: [CH2]OC(=O)CNS(C)(=O)=O + [H], 418.6
- C-H: COC(=O)[CH]NS(C)(=O)=O + [H], 358.7
- N-H: COC(=O)C[N]S(C)(=O)=O + [H], 431.1
- C-H: [CH2]S(=O)(=O)NCC(=O)OC + [H], 434.1

COC(=O)COC(=O)CN:

- C-O: [CH3] + NCC(=O)OCC([O])=O, 376.2
- C-O: C[O] + NCC(=O)OC[C]=O, 421.0
- C-C: CO[C]=O + [CH2]OC(=O)CN, 381.5
- C-O: COC(=O)C[O] + NC[C]=O, 424.5
- C-C: COC(=O)CO[C]=O + [CH2]N, 370.4
- C-N: [CH2]C(=O)OCC(=O)OC + [NH2], 346.3
- C-H: [CH2]OC(=O)COC(=O)CN + [H], 418.3
- C-H: COC(=O)[CH]OC(=O)CN + [H], 396.7
- C-H: COC(=O)COC(=O)[CH]N + [H], 338.4
- N-H: COC(=O)COC(=O)C[NH] + [H], 421.9

CC1CCC2CCCSC12:

- C-C: [CH3] + [CH]1CCC2CCCSC12, 368.1
- C-H: [CH2]C1CCC2CCCSC12 + [H], 425.8
- C-H: C[C]1CCC2CCCSC12 + [H], 397.9
- C-H: CC1[CH]CC2CCCSC12 + [H], 405.4
- C-H: CC1C[CH]C2CCCSC12 + [H], 407.5
- C-H: CC1CC[C]2CCCSC21 + [H], 394.7
- C-H: CC1CCC2[CH]CCSC12 + [H], 416.7
- C-H: CC1CCC2C[CH]CSC12 + [H], 411.1
- C-H: CC1CCC2CC[CH]SC12 + [H], 390.4
- C-H: CC1CCC2CCCS[C]12 + [H], 379.1

CC(=O)Oc1cccc(C(=O)OCC#N)c1:

- C-C: [CH3] + N#CCOC(=O)c1cccc(O[C]=O)c1, 393.6
- C-O: C[C]=O + N#CCOC(=O)c1cccc([O])c1, 326.2
- C-O: CC([O])=O + N#CCOC(=O)c1c[c]ccc1, 418.8
- C-C: CC(=O)Oc1c[c]ccc1 + N#CCO[C]=O, 459.5
- C-O: CC(=O)Oc1cccc([C]=O)c1 + N#CC[O], 421.8
- C-O: CC(=O)Oc1cccc(C([O])=O)c1 + [CH2]C#N, 321.2
- C-C: [CH2]OC(=O)c1cccc(OC(C)=O)c1 + [C]#N, 477.4
- C-H: [CH2]C(=O)Oc1cccc(C(=O)OCC#N)c1 + [H], 413.1
- C-H: CC(=O)Oc1[c]ccc(C(=O)OCC#N)c1 + [H], 476.1
- C-H: CC(=O)Oc1c[c]cc(C(=O)OCC#N)c1 + [H], 474.8
- C-H: CC(=O)Oc1cc[c]c(C(=O)OCC#N)c1 + [H], 480.1
- C-H: CC(=O)Oc1cccc(C(=O)O[CH]C#N)c1 + [H], 378.2
- C-H: CC(=O)Oc1[c]c(C(=O)OCC#N)ccc1 + [H], 480.1

CS(=O)(=O)C1CC(C(F)(F)F)C(=O)O1:

- C-S: [CH3] + O=C1OC([S](=O)=O)CC1C(F)(F)F, 308.2
- C-S: C[S](=O)=O + O=C1O[CH]CC1C(F)(F)F, 288.1
- C-C: CS(=O)(=O)C1C[CH]C(=O)O1 + F[C](F)F, 381.7
- C-F: CS(=O)(=O)C1CC([C](F)F)C(=O)O1 + [F], 528.8
- C-H: [CH2]S(=O)(=O)C1CC(C(F)(F)F)C(=O)O1 + [H], 439.4
- C-H: CS(=O)(=O)[C]1CC(C(F)(F)F)C(=O)O1 + [H], 419.5
- C-H: CS(=O)(=O)C1[CH]C(C(F)(F)F)C(=O)O1 + [H], 419.3
- C-H: CS(=O)(=O)C1C[C](C(F)(F)F)C(=O)O1 + [H], 411.3

ClC1C=CCC=C1:

- C-Cl: [Cl] + [CH]1C=CCC=C1, 255.3
- C-H: Cl[C]1C=CCC=C1 + [H], 316.6
- C-H: ClC1[C]=CCC=C1 + [H], 467.8
- C-H: ClC1C=[C]CC=C1 + [H], 461.4
- C-H: ClC1C=C[CH]C=C1 + [H], 314.1

Fc1ccc2nc(C3CC3)[nH]c2c1:

- C-F: [F] + [c]1ccc2nc(C3CC3)[nH]c2c1, 522.3
- C-C: Fc1ccc2n[c][nH]c2c1 + [CH]1CC1, 495.9
- C-H: Fc1[c]cc2nc(C3CC3)[nH]c2c1 + [H], 476.6
- C-H: Fc1c[c]c2nc(C3CC3)[nH]c2c1 + [H], 480.3
- C-H: Fc1ccc2nc([C]3CC3)[nH]c2c1 + [H], 413.7
- C-H: Fc1ccc2nc(C3[CH]C3)[nH]c2c1 + [H], 449.7
- N-H: Fc1ccc2c(c1)[N]C(C1CC1)=N2 + [H], 394.0
- C-H: Fc1[c]c2[nH]c(C3CC3)nc2cc1 + [H], 484.8

CC(=O)Oc1cccc(C=CCS(C)(=O)=O)c1:

- C-C: [CH3] + CS(=O)(=O)CC=Cc1cccc(O[C]=O)c1, 391.2
- C-O: C[C]=O + CS(=O)(=O)CC=Cc1cccc([O])c1, 320.8
- C-O: CC([O])=O + CS(=O)(=O)CC=Cc1c[c]ccc1, 418.8
- C-C: CC(=O)Oc1c[c]ccc1 + [CH]=CCS(C)(=O)=O, 492.6
- C-C: [CH]=Cc1cccc(OC(C)=O)c1 + [CH2]S(C)(=O)=O, 440.4
- C-S: [CH2]C=Cc1cccc(OC(C)=O)c1 + C[S](=O)=O, 226.5
- C-S: CC(=O)Oc1cccc(C=CC[S](=O)=O)c1 + [CH3], 302.7
- C-H: [CH2]C(=O)Oc1cccc(C=CCS(C)(=O)=O)c1 + [H], 413.1
- C-H: CC(=O)Oc1[c]ccc(C=CCS(C)(=O)=O)c1 + [H], 477.7
- C-H: CC(=O)Oc1c[c]cc(C=CCS(C)(=O)=O)c1 + [H], 473.4
- C-H: CC(=O)Oc1cc[c]c(C=CCS(C)(=O)=O)c1 + [H], 473.0
- C-H: CC(=O)Oc1cccc([C]=CCS(C)(=O)=O)c1 + [H], 433.8
- C-H: CC(=O)Oc1cccc(C=[C]CS(C)(=O)=O)c1 + [H], 462.5
- C-H: CC(=O)Oc1cccc(C=C[CH]S(C)(=O)=O)c1 + [H], 347.9
- C-H: [CH2]S(=O)(=O)CC=Cc1cccc(OC(C)=O)c1 + [H], 438.8
- C-H: CC(=O)Oc1[c]c(C=CCS(C)(=O)=O)ccc1 + [H], 464.4